Computed heats of reaction (gas phase, 298.15 K, ±3 kJ/mol)

reaction: heat of reaction (kJ/mol) | Gibbs energy of reaction (kJ/mol) | log10 K
CC(=O)CC=C(c1ccncc1)C1CC1 + O[N+](=O)[O-] (nitric acid) → CC(=O)CC=C(c1ccnc([N+](=O)[O-])c1)C1CC1 + O (water): -122.4 | -114.1 | 20.0
CC(=O)CC=C(c1ccncc1)C1CC1 + [H][H] (hydrogen) → CCCC(=CCC(C)=O)c1ccncc1: -155.0 | -121.0 | 21.2
CC(=O)CC=C(c1ccncc1)C1CC1 + ClCl (chlorine) → CC(=O)CC=C(c1ccncc1Cl)C1CC1 + Cl (hydrogen chloride): -120.7 | -117.6 | 20.6
CC(=O)CC=C(c1ccncc1)C1CC1 + ClCl (chlorine) → CC(=O)CC=C(c1ccnc(Cl)c1)C1CC1 + Cl (hydrogen chloride): -129.5 | -126.3 | 22.1
CC(=O)CC=C(c1ccncc1)C1CC1 + [H][H] (hydrogen) → CC(=O)CCC(c1ccncc1)C1CC1: -118.9 | -80.7 | 14.1
CC(=O)CC=C(c1ccncc1)C1CC1 + C=CC=C (1,3-butadiene) → CC(=O)CC1CC=CCC1(c1ccncc1)C1CC1: -150.4 | -82.4 | 14.4
CC(=O)CC=C(c1ccncc1)C1CC1 + O (water) → CC(O)(O)CC=C(c1ccncc1)C1CC1: -28.4 | 23.8 | -4.2
CC(=O)CC=C(c1ccncc1)C1CC1 + CO (methanol) → COC(C)(O)CC=C(c1ccncc1)C1CC1: -35.8 | 22.3 | -3.9
C#CCCC(O)OC + C (methane) → C#CCCC + COCO: 36.4 | 24.8 | -4.3
C#CCCC(O)OC → C#CCC=COC + O (water): 69.9 | 21.5 | -3.8
C#CCCC(O)OC → C#CCCC(=O)OC + [H][H] (hydrogen): 9.2 | -31.4 | 5.5
C#CCCC(O)OC + C (methane) → C#C (acetylene) + CCCC(O)OC: 32.7 | 29.5 | -5.2
C#CCCC(O)OC + [H][H] (hydrogen) → C=CCCC(O)OC: -165.9 | -128.8 | 22.6
C#CCCC(O)OC + ClCl (chlorine) → C#CCCC(O)(Cl)OC + Cl (hydrogen chloride): -138.9 | -136.0 | 23.8
C#CCCC(O)OC + ClCl (chlorine) → C#CC(Cl)CC(O)OC + Cl (hydrogen chloride): -110.6 | -110.4 | 19.3
CC(=O)NCC(O)COC(C)=O + O (water) → CC(=O)O (acetic acid) + CC(=O)OCC(O)CN: 30.6 | 22.5 | -3.9
CC(=O)NCC(O)COC(C)=O + O (water) → CC(=O)NCC(O)CO + CC(=O)O (acetic acid): 3.7 | 0.8 | -0.1
CC(=O)NCC(O)COC(C)=O + ClCl (chlorine) → CC(=O)NCC(O)(Cl)COC(C)=O + Cl (hydrogen chloride): -143.4 | -138.8 | 24.3
CC(=O)NCC(O)COC(C)=O + C (methane) → CC (ethane) + CC(=O)NCC(O)COC=O: 47.4 | 49.3 | -8.6
CC(=O)NCC(O)COC(C)=O + C (methane) → CC (ethane) + CC(=O)OCC(O)CNC=O: 27.8 | 29.7 | -5.2
CC(=O)NCC(O)COC(C)=O → CC(=O)NCC=COC(C)=O + O (water): 59.5 | 8.2 | -1.4
CC(=O)NCC(O)COC(C)=O → CC(=O)NC=CCOC(C)=O + O (water): 30.2 | -16.9 | 3.0
CC(=O)NCC(O)COC(C)=O + ClCl (chlorine) → CC(=O)OCC(O)CNC(=O)CCl + Cl (hydrogen chloride): -107.8 | -103.5 | 18.1
CN(C)c1cccc(C(=O)OCF)c1 + ClCl (chlorine) → CN(C)c1ccc(Cl)c(C(=O)OCF)c1 + Cl (hydrogen chloride): -99.5 | -97.6 | 17.1
CN(C)c1cccc(C(=O)OCF)c1 + ClCl (chlorine) → CN(C)c1cc(C(=O)OCF)ccc1Cl + Cl (hydrogen chloride): -113.3 | -108.4 | 19.0
CN(C)c1cccc(C(=O)OCF)c1 + O (water) → CN(C)c1cccc(C(=O)O)c1 + OCF: -0.6 | -6.7 | 1.2
CN(C)c1cccc(C(=O)OCF)c1 + ClCl (chlorine) → CN(C)c1cccc(C(=O)OC(F)Cl)c1 + Cl (hydrogen chloride): -121.1 | -117.9 | 20.7
CN(C)c1cccc(C(=O)OCF)c1 + C (methane) → Cc1cccc(N(C)C)c1 + O=COCF: 47.6 | 34.7 | -6.1
CN(C)c1cccc(C(=O)OCF)c1 + O[N+](=O)[O-] (nitric acid) → CN(C)c1cc(C(=O)OCF)ccc1[N+](=O)[O-] + O (water): -95.1 | -88.1 | 15.4
CN(C)c1cccc(C(=O)OCF)c1 + O[N+](=O)[O-] (nitric acid) → CN(C)c1cccc(C(=O)OCF)c1[N+](=O)[O-] + O (water): -83.0 | -74.4 | 13.0
CN(C)c1cccc(C(=O)OCF)c1 + ClCl (chlorine) → CN(CCl)c1cccc(C(=O)OCF)c1 + Cl (hydrogen chloride): -137.3 | -133.6 | 23.4
COC1COC(N(C)C)C1 + ClCl (chlorine) → COC1COC(N(C)C)C1Cl + Cl (hydrogen chloride): -121.8 | -118.6 | 20.8
COC1COC(N(C)C)C1 + ClCl (chlorine) → COC1COC(N(C)CCl)C1 + Cl (hydrogen chloride): -137.6 | -135.0 | 23.6
O=C(O)c1c[nH]c2cc(CO)ccc12 + ClCl (chlorine) → O=C(O)c1c[nH]c2c(Cl)c(CO)ccc12 + Cl (hydrogen chloride): -124.4 | -121.7 | 21.3
O=C(O)c1c[nH]c2cc(CO)ccc12 + CO (methanol) → COC(=O)c1c[nH]c2cc(CO)ccc12 + O (water): -19.3 | -14.1 | 2.5
O=C(O)c1c[nH]c2cc(CO)ccc12 + ClCl (chlorine) → O=C(O)c1c[nH]c2cc(CO)c(Cl)cc12 + Cl (hydrogen chloride): -124.4 | -121.0 | 21.2
O=C(O)c1c[nH]c2cc(CO)ccc12 + ClCl (chlorine) → O=C(O)c1c[nH]c2cc(C(O)Cl)ccc12 + Cl (hydrogen chloride): -140.4 | -135.9 | 23.8
O=C(O)c1c[nH]c2cc(CO)ccc12 + O[N+](=O)[O-] (nitric acid) → O=C(O)c1c[nH]c2cc(CO)cc([N+](=O)[O-])c12 + O (water): -99.8 | -93.4 | 16.4
O=C(O)c1c[nH]c2cc(CO)ccc12 + CN (methylamine) → CNC(=O)c1c[nH]c2cc(CO)ccc12 + O (water): -19.9 | -16.7 | 2.9
O=C(O)c1c[nH]c2cc(CO)ccc12 → O=Cc1ccc2c(C(=O)O)c[nH]c2c1 + [H][H] (hydrogen): 52.8 | 18.4 | -3.2
O=C(O)c1c[nH]c2cc(CO)ccc12 → OCc1ccc2cc[nH]c2c1 + O=C=O (carbon dioxide): -6.2 | -51.1 | 8.9
CC(=O)C1COC(F)C1 + O (water) → CC(O)(O)C1COC(F)C1: -29.0 | 25.4 | -4.5
CC(=O)C1COC(F)C1 + CN (methylamine) → CN=C(C)C1COC(F)C1 + O (water): -2.9 | 1.5 | -0.3
CC(=O)C1COC(F)C1 + ClCl (chlorine) → CC(=O)C1CC(F)OC1Cl + Cl (hydrogen chloride): -130.6 | -126.5 | 22.2
CC(=O)C1COC(F)C1 + C (methane) → CC (ethane) + O=CC1COC(F)C1: 41.6 | 40.4 | -7.1
CC(=O)C1COC(F)C1 + NO (hydroxylamine) → CC(=NO)C1COC(F)C1 + O (water): -45.4 | -39.0 | 6.8
CC(=O)C1COC(F)C1 + CO (methanol) → COC(C)(O)C1COC(F)C1: -38.2 | 20.6 | -3.6
CC(=O)C1COC(F)C1 + C#N (hydrogen cyanide) → CC(O)(C#N)C1COC(F)C1: -47.1 | 3.2 | -0.6
CC(=O)C1COC(F)C1 + ClCl (chlorine) → CC(=O)C1COC(F)C1Cl + Cl (hydrogen chloride): -118.0 | -113.7 | 19.9
C#CCC(=O)N(C)CC=C + BrBr (bromine) → C#CCC(=O)N(C)CC(Br)CBr: -121.3 | -71.6 | 12.5
C#CCC(=O)N(C)CC=C + Br (hydrogen bromide) → C#CCC(=O)N(C)CC(C)Br: -84.2 | -37.5 | 6.6
C#CCC(=O)N(C)CC=C + Cl (hydrogen chloride) → C#CCC(=O)N(C)CCCCl: -64.7 | -18.3 | 3.2
C#CCC(=O)N(C)CC=C + Cl (hydrogen chloride) → C#CCC(=O)N(C)CC(C)Cl: -75.6 | -30.8 | 5.4
C#CCC(=O)N(C)CC=C + [H][H] (hydrogen) → C#CCC(=O)N(C)CCC: -126.7 | -89.5 | 15.7
C#CCC(=O)N(C)CC=C + O (water) → C#CCC(=O)O (carboxymethylacetylene) + C=CCNC: 33.3 | 25.3 | -4.4
C#CCC(=O)N(C)CC=C + C=CC=C (1,3-butadiene) → C#CCC(=O)N(C)CC1CC=CCC1: -167.7 | -103.7 | 18.2
C#CCC(=O)N(C)CC=C + O (water) → C#CCC(=O)N(C)CC(C)O: -58.9 | -9.4 | 1.6